Tautomers, calculated (gas phase, 298.15 K, ±1.5 to 4 kJ/mol)

tautomer A,tautomer B,ΔH (A to B) (kJ/mol),ΔG (A to B) (kJ/mol)
O=C(O)c1cc2c(c(NS(=O)(=O)c3cnsn3)c1)NCC2,O=C(O)C1C=C2CCN=C2C(NS(=O)(=O)c2cnsn2)=C1,99,96
O=C(O)c1cc2c(c(NS(=O)(=O)c3cnsn3)c1)NCC2,O=S(=O)(Nc1cc(=C(O)O)cc2c1=NCC2)c1cnsn1,139,136
O=C(O)c1cc2c(nn1)CCSC2,O=C(O)C1C=C2CSCC=C2N=N1,136,134
O=C(O)c1cc2c(nn1)CCSC2,O=C(O)C1=NNC2=CCSCC2=C1,56,54
O=C(O)c1cc2c(nn1)CCSC2,OC(O)=c1cc2c(nn1)=CCSC2,146,146
O=C(O)c1cc[nH]c1,O=C(O)C1C=CN=C1,99,98
O=C(O)c1cc[nH]c1,OC(O)=C1C=CN=C1,142,141
O=C(O)c1ccc2c(c1)CCC2,OC(O)=c1ccc2c(c1)CCC=2,178,172
O=C(O)c1ccc2c(c1)CCC2,O=C(O)C1C=CC2=CCCC2=C1,126,123
O=C(O)c1cccc(C(=O)C2CCc3ccccc32)c1,O=C(O)c1cccc(C(O)=C2CCc3ccccc32)c1,30,30
O=C(O)c1ccccc1CC#COc1nnc[nH]1,O=C(O)c1ccccc1CC#COc1nc[nH]n1,-18,-17
O=C(O)c1ccccc1CC#COc1nnc[nH]1,O=C(O)c1ccccc1CC#COc1ncn[nH]1,-29,-27
O=C(O)c1cnc(Cl)[nH]1,O=C(O)c1c[nH]c(Cl)n1,5,5
O=C(O)c1cnc(Cl)[nH]1,OC(O)=C1C=NC(Cl)=N1,97,98
O=C(O)c1cnc(Cl)[nH]1,O=C(O)C1C=NC(Cl)=N1,89,89
O=C(O)c1cnc(S(=O)(=O)c2c[nH]cn2)cn1,O=C(O)c1cnc(S(=O)(=O)c2cnc[nH]2)cn1,2,1